Calculated positions (pm), relaxed molecules. Atoms in the order of the SMILES, hydrogens last

O[C@H]1CC[C@H]1O

atom	x (pm)	y (pm)	z (pm)
O1	71.2	-20.0	-202.1
C2	-7.7	-50.1	-91.1
C3	56.4	-106.4	37.6
C4	-44.9	-20.8	117.3
C5	-62.7	67.3	-7.7
O6	35.0	170.2	-15.8
H7	122.0	58.3	-178.6
H8	-89.1	-114.2	-124.8
H9	157.7	-68.6	49.2
H10	55.6	-214.1	51.7
H11	-136.2	-75.5	140.4
H12	-9.1	29.5	206.8
H13	-161.9	106.1	-31.3
H14	13.7	238.0	48.5

C/C(=C\P(C)C)CF

atom	x (pm)	y (pm)	z (pm)
C1	113.3	-170.1	85.1
C2	5.3	-136.9	-13.2
C3	-18.0	-14.1	-61.7
P4	80.0	133.7	-21.7
C5	-4.1	252.7	-133.4
C6	0.8	181.4	137.4
C7	-79.5	-252.0	-57.2
F8	-141.6	-310.6	53.0
H9	181.2	-86.3	99.9
H10	171.1	-256.0	50.6
H11	69.8	-197.4	181.2
H12	-100.6	-1.6	-131.3
H13	32.5	353.3	-112.8
H14	-112.4	251.1	-120.7
H15	20.1	228.8	-236.8
H16	-108.0	184.7	129.6
H17	37.7	279.5	167.5
H18	28.3	109.6	214.4
H19	-157.3	-220.1	-126.3
H20	-18.5	-329.7	-103.5

CC(=O)[C@H](O)/C=C\c1ccc(C#N)cc1

atom	x (pm)	y (pm)	z (pm)
C1	332.2	75.7	127.1
C2	220.8	170.5	160.0
O3	238.8	278.7	211.7
C4	78.7	127.3	126.0
O5	-12.5	225.6	168.2
C6	46.5	-5.9	187.7
C7	-25.1	-102.6	128.9
C8	-89.3	-96.1	-3.3
C9	-90.1	-210.1	-84.4
C10	-149.7	-208.2	-209.4
C11	-211.4	-91.5	-254.6
C12	-273.8	-89.1	-383.6
N13	-324.1	-87.6	-487.9
C14	-213.8	22.2	-173.7
C15	-153.4	19.7	-48.8
H16	426.9	128.7	126.6
H17	335.4	-2.6	202.9
H18	314.8	27.2	31.2
H19	75.4	117.6	16.7
H20	41.7	298.2	202.6
H21	83.6	-23.1	288.1
H22	-37.8	-196.0	182.5
H23	-42.7	-300.7	-49.0
H24	-149.1	-296.3	-272.1
H25	-263.7	111.6	-208.4
H26	-158.2	107.0	14.7

N#CCCC(=O)SCC1CC1

atom	x (pm)	y (pm)	z (pm)
N1	-204.2	313.4	452.6
C2	-203.8	248.9	356.6
C3	-200.2	166.4	236.1
C4	-66.1	94.9	222.8
C5	-62.4	10.3	97.3
O6	-150.5	11.2	14.6
S7	83.3	-88.5	83.9
C8	51.1	-165.5	-77.0
C9	79.5	-74.8	-192.9
C10	126.2	-136.2	-322.0
C11	221.4	-55.9	-237.5
H12	-218.4	229.3	149.1
H13	-281.5	94.1	240.3
H14	15.8	166.9	218.0
H15	-46.8	31.4	309.3
H16	116.1	-253.0	-79.4
H17	-52.5	-198.9	-76.4
H18	13.7	10.5	-200.5
H19	139.5	-243.3	-324.3
H20	90.9	-92.9	-414.2
H21	251.1	41.5	-272.9
H22	297.9	-109.8	-183.4